## Calculated electron affinities of radicals (isolated molecules, 298.15 K, machine-learned potential, ±0.6 kcal/mol)

radical,anion,electron affinity (kcal/mol)
CCN1C[N]CCC(OC(=O)c2cnnnc2N(C)C)C1,CCN1C[N-]CCC(OC(=O)c2cnnnc2N(C)C)C1,39.6
O=C([C]1CCCCCN1)c1ccccc1,O=C(c1ccccc1)[C-]1CCCCCN1,30.7
O=C(c1ccccc1)C1CCCCC[N]1,O=C(c1ccccc1)C1CCCCC[N-]1,37.0